# Computed electron affinities of radicals (isolated molecules, 298.15 K, from a machine-learned potential, ±2 kJ/mol)

radical	anion	electron affinity (kJ/mol)
C#Cc1cccc2c1[N]C(C(F)(F)F)=C2	C#Cc1cccc2cc(C(F)(F)F)[n-]c12	311
C#Cc1cccc2c1[N]C(C(N)=O)=C2	C#Cc1cccc2cc(C(N)=O)[n-]c12	297
[C]#Cc1cccc2cc(C3CC3)[nH]c12	[C-]#Cc1cccc2cc(C3CC3)[nH]c12	304
C#Cc1cccc2c1[N]C(C1CC1)=C2	C#Cc1cccc2cc(C3CC3)[n-]c12	247
[C]#Cc1cccc2cc(CC)[nH]c12	[C-]#Cc1cccc2cc(CC)[nH]c12	303
C#Cc1cccc2c1[N]C(CC)=C2	C#Cc1cccc2cc(CC)[n-]c12	255
[C]#Cc1cccc2cc(CO)[nH]c12	[C-]#Cc1cccc2cc(CO)[nH]c12	314
C#Cc1cccc2cc(C[O])[nH]c12	C#Cc1cccc2cc(C[O-])[nH]c12	256
C#Cc1cccc2c1[N]C(CO)=C2	C#Cc1cccc2cc(CO)[n-]c12	277
[C]#Cc1cccc2cc(Cc3ccccc3)[nH]c12	[C-]#Cc1cccc2cc(Cc3ccccc3)[nH]c12	305
C#Cc1cccc2c1[N]C(Cc1ccccc1)=C2	C#Cc1cccc2cc(Cc3ccccc3)[n-]c12	265
[C]#Cc1cccc2cc(F)[nH]c12	[C-]#Cc1cccc2cc(F)[nH]c12	322
C#Cc1cccc2c1[N]C(F)=C2	C#Cc1cccc2cc(F)[n-]c12	277
[C]#Cc1cccc2cc(N(C)C)[nH]c12	[C-]#Cc1cccc2cc(N(C)C)[nH]c12	298
C#Cc1cccc2c1[N]C(N(C)C)=C2	C#Cc1cccc2cc(N(C)C)[n-]c12	224